# Conformers (calculated, gas phase, atoms numbered as in the SMILES, hydrogens last, from a machine-learned potential, ±0.4 kJ/mol)

## COC(=O)[C@@H]1C=C(C(C)=O)C1

conformer: shape | relative energy (kJ/mol)
1: C1-O2-C3-O4 1°; O2-C3-C5-C6 -177°; C6-C7-C8-C9 -3° | 0.00
2: C1-O2-C3-O4 -1°; O2-C3-C5-C6 -84°; C6-C7-C8-C9 -2° | 0.41
3: C1-O2-C3-O4 0°; O2-C3-C5-C6 -124°; C6-C7-C8-C9 -4° | 1.28
4: C1-O2-C3-O4 -1°; O2-C3-C5-C6 36°; C6-C7-C8-C9 -3° | 1.95
5: C1-O2-C3-O4 -1°; O2-C3-C5-C6 -84°; C6-C7-C8-C9 180° | 5.19

## N[C@@H](C=O)C(=O)NCF

1: H10-N1-C2-C3 11°; N1-C2-C3-O4 -8°; N1-C2-C5-O6 174°; C2-C5-N7-C8 175°; C5-N7-C8-F9 -91°; hydrogen bond N1-H···O4 2.16 Å; hydrogen bond N7-H···N1 2.15 Å | 0.00
2: H10-N1-C2-C3 129°; N1-C2-C3-O4 -9°; N1-C2-C5-O6 176°; C2-C5-N7-C8 -173°; C5-N7-C8-F9 91°; hydrogen bond N1-H···O4 2.15 Å; hydrogen bond N7-H···N1 2.16 Å | 0.71
3: H10-N1-C2-C3 -127°; N1-C2-C3-O4 -174°; N1-C2-C5-O6 7°; C2-C5-N7-C8 173°; C5-N7-C8-F9 -84°; hydrogen bond N1-H···O6 2.12 Å; hydrogen bond N7-H···O4 2.09 Å | 11.14
4: H10-N1-C2-C3 -61°; N1-C2-C3-O4 -8°; N1-C2-C5-O6 -111°; C2-C5-N7-C8 9°; C5-N7-C8-F9 78° | 25.38